# Geometry, computed (isolated molecules, Å, at the energy minimum)

## C#C[C@H]1c2ccccc2OC[C@]1(C#Cc1c[nH]cn1)NC(C)C, C19H19N3O

Rotational constants (GHz): 0.273, 0.222, 0.157

42
C#C[C@H]1c2ccccc2OC[C@]1(C#Cc1c[nH]cn1)NC(C)C C19H19N3O
H -2.02 -0.40 -1.57
H 2.37 3.44 1.74
H -0.67 -2.59 -3.86
H 0.51 -0.86 -2.51
H 3.58 -3.95 2.96
C 1.36 3.15 1.98
H 3.08 -1.52 2.36
H 0.20 -0.46 -4.94
H 1.19 1.30 -1.95
N 1.17 -3.80 0.90
C -1.18 -2.00 -3.10
C 1.50 -2.48 1.10
C -2.42 0.34 0.77
C -0.53 3.06 3.47
H 2.03 -5.55 1.76
H -0.99 3.29 4.42
C -1.46 1.29 0.21
H 0.09 1.07 -4.07
H -3.91 -1.17 1.57
C 0.25 -0.49 -0.08
H -2.21 -1.85 -3.43
C 0.78 3.45 3.20
H -2.02 2.00 -0.40
H -1.19 -2.57 -2.17
C -0.50 -0.66 -2.90
C 0.82 -1.41 0.45
H 1.35 4.00 3.94
C -3.22 -0.46 1.19
C 2.55 -2.37 1.98
C -0.48 0.60 -0.76
N 2.86 -3.66 2.33
H -0.09 2.50 -1.65
C -0.68 2.04 1.27
H -1.38 0.28 -4.63
N -1.24 0.14 -1.92
C 2.00 -4.48 1.66
C 0.49 1.69 -1.21
C -0.38 0.10 -4.22
C -1.24 2.35 2.51
C 0.63 2.45 1.02
O 1.29 2.17 -0.14
H -2.25 2.02 2.72

## C#C[C@H]1c2cn[nH]c2C[C@H]1Br, C8H7BrN2

Rotational constants (GHz): 1.756, 0.494, 0.417

18
C#C[C@H]1c2cn[nH]c2C[C@H]1Br C8H7BrN2
H -2.87 2.13 -2.03
Br -2.05 1.09 2.34
H 0.60 -2.01 -2.37
C 0.25 -0.74 -0.54
C 0.65 0.72 1.32
H 3.30 -0.00 -0.14
C -1.83 0.55 -0.78
H -1.76 -1.35 0.09
H -0.61 -0.87 2.05
N 2.39 -0.32 -0.40
C 1.20 -0.07 0.18
C 0.96 -1.38 -1.57
C -1.13 -0.46 0.01
H 0.52 1.77 1.05
C -0.72 0.02 1.44
C -2.38 1.39 -1.45
H 1.21 0.66 2.25
N 2.26 -1.13 -1.48